Conformers, computed (gas phase, atoms numbered as in the SMILES, hydrogens last, machine-learned potential, ±0.4 kJ/mol)

N[C@H](N[C@@]1(O)CCCNCC1)c1cnoc1

conformer: shape, ΔE (kJ/mol)
1: H17-N1-C2-N3 75°; N1-C2-N3-C4 52°; C2-N3-C4-O5 -66°; N3-C4-O5-H21 52°; N1-C2-C12-C13 170°; hydrogen bond O5-H···N1 2.02 Å, 0.00
2: H17-N1-C2-N3 -57°; N1-C2-N3-C4 70°; C2-N3-C4-O5 -50°; N3-C4-O5-H21 -70°; N1-C2-C12-C13 163°, 8.44
3: H17-N1-C2-N3 -175°; N1-C2-N3-C4 162°; C2-N3-C4-O5 -43°; N3-C4-O5-H21 -176°; N1-C2-C12-C13 63°; hydrogen bond O5-H···N9 1.89 Å, 8.90
4: H17-N1-C2-N3 -57°; N1-C2-N3-C4 86°; C2-N3-C4-O5 68°; N3-C4-O5-H21 48°; N1-C2-C12-C13 -37°, 10.47
5: H17-N1-C2-N3 -178°; N1-C2-N3-C4 -178°; C2-N3-C4-O5 74°; N3-C4-O5-H21 -57°; N1-C2-C12-C13 -137°, 13.25

N[C@H](NC1CCCC1)c1cnc(B(O)O)c(C=O)n1

1: H20-N1-C2-N3 -47°; N1-C2-N3-C4 167°; C2-N3-C4-C5 -169°; N1-C2-C9-C10 -108°; N11-C12-B13-O14 0°; hydrogen bond O14-H···N11 2.10 Å; hydrogen bond O15-H···O18 1.75 Å, 0.00
2: H20-N1-C2-N3 68°; N1-C2-N3-C4 156°; C2-N3-C4-C5 75°; N1-C2-C9-C10 80°; N11-C12-B13-O14 -179°; hydrogen bond O15-H···N11 2.12 Å, 15.60
3: H20-N1-C2-N3 -172°; N1-C2-N3-C4 56°; C2-N3-C4-C5 158°; N1-C2-C9-C10 -120°; N11-C12-B13-O14 -155°; hydrogen bond O15-H···N11 2.27 Å, 26.35
4: H20-N1-C2-N3 72°; N1-C2-N3-C4 172°; C2-N3-C4-C5 -163°; N1-C2-C9-C10 -117°; N11-C12-B13-O14 22°, 35.40
5: H20-N1-C2-N3 69°; N1-C2-N3-C4 171°; C2-N3-C4-C5 -179°; N1-C2-C9-C10 -135°; N11-C12-B13-O14 -88°, 35.64

N[C@H](N[C@H]1CCCO1)Sc1nscc1F

1: H16-N1-C2-N3 -175°; N1-C2-N3-C4 164°; C2-N3-C4-C5 -177°; N1-C2-S9-C10 67°; C2-S9-C10-N11 -77°, 0.00
2: H16-N1-C2-N3 -174°; N1-C2-N3-C4 164°; C2-N3-C4-C5 -172°; N1-C2-S9-C10 68°; C2-S9-C10-N11 -70°, 1.20
3: H16-N1-C2-N3 -175°; N1-C2-N3-C4 87°; C2-N3-C4-C5 -180°; N1-C2-S9-C10 -65°; C2-S9-C10-N11 0°; hydrogen bond N1-H···N11 2.27 Å; hydrogen bond N1-H···O8 2.29 Å, 3.08
4: H16-N1-C2-N3 -56°; N1-C2-N3-C4 84°; C2-N3-C4-C5 -177°; N1-C2-S9-C10 -164°; C2-S9-C10-N11 10°; hydrogen bond N1-H···O8 2.23 Å, 5.38
5: H16-N1-C2-N3 64°; N1-C2-N3-C4 76°; C2-N3-C4-C5 -180°; N1-C2-S9-C10 69°; C2-S9-C10-N11 2°; hydrogen bond N1-H···O8 2.26 Å, 8.51

N[C@H](N[C@@H]1CCCO1)Sc1nscc1F

1: H16-N1-C2-N3 -78°; N1-C2-N3-C4 -66°; C2-N3-C4-C5 -169°; N1-C2-S9-C10 -178°; C2-S9-C10-N11 6°; hydrogen bond N1-H···O8 2.20 Å; hydrogen bond N3-H···N11 2.21 Å, 0.00
2: H16-N1-C2-N3 -54°; N1-C2-N3-C4 158°; C2-N3-C4-C5 168°; N1-C2-S9-C10 55°; C2-S9-C10-N11 71°, 4.30
3: H16-N1-C2-N3 71°; N1-C2-N3-C4 172°; C2-N3-C4-C5 -170°; N1-C2-S9-C10 85°; C2-S9-C10-N11 -22°; hydrogen bond N3-H···N11 2.22 Å, 5.82
4: H16-N1-C2-N3 180°; N1-C2-N3-C4 177°; C2-N3-C4-C5 -165°; N1-C2-S9-C10 76°; C2-S9-C10-N11 -19°, 5.86
5: H16-N1-C2-N3 -177°; N1-C2-N3-C4 157°; C2-N3-C4-C5 -73°; N1-C2-S9-C10 -72°; C2-S9-C10-N11 7°, 9.98

N[C@H](N[C@H]1O[C@@H]2CCCC[C@H]2C[C@H]1O)c1[nH]nnc1F

1: H21-N1-C2-N3 47°; N1-C2-N3-C4 -73°; C2-N3-C4-O5 72°; C12-C13-O14-H39 -59°; N1-C2-C15-N16 -14°; N3 on C4 axial; C7 on C6 equatorial; C10 on C11 equatorial; O14 on C13 equatorial; O5 on C6 equatorial; C12 on C11 equatorial; hydrogen bond N1-H···O5 2.22 Å; hydrogen bond N3-H···O14 2.19 Å, 0.00
2: H21-N1-C2-N3 -101°; N1-C2-N3-C4 148°; C2-N3-C4-O5 91°; C12-C13-O14-H39 -56°; N1-C2-C15-N16 162°; N3 on C4 axial; C7 on C6 equatorial; C10 on C11 equatorial; O14 on C13 equatorial; O5 on C6 equatorial; C12 on C11 equatorial; hydrogen bond N16-H···O5 1.89 Å, 1.90
3: H21-N1-C2-N3 -61°; N1-C2-N3-C4 -55°; C2-N3-C4-O5 100°; C12-C13-O14-H39 -62°; N1-C2-C15-N16 130°; N3 on C4 axial; C7 on C6 equatorial; C10 on C11 equatorial; O14 on C13 equatorial; O5 on C6 equatorial; C12 on C11 equatorial; hydrogen bond N16-H···O14 1.87 Å, 4.60
4: H21-N1-C2-N3 171°; N1-C2-N3-C4 160°; C2-N3-C4-O5 77°; C12-C13-O14-H39 82°; N1-C2-C15-N16 166°; hydrogen bond O14-H···N3 2.25 Å; hydrogen bond N16-H···O5 1.88 Å, 16.66
5: H21-N1-C2-N3 -63°; N1-C2-N3-C4 165°; C2-N3-C4-O5 -161°; C12-C13-O14-H39 -170°; N1-C2-C15-N16 -21°; N3 on C4 axial; C7 on C6 equatorial; C10 on C11 equatorial; O14 on C13 equatorial; O5 on C6 equatorial; C12 on C11 equatorial, 21.36

N[C@H](N/C=N\c1ccnc2ccccc12)n1nnc(O)n1

1: H22-N1-C2-N3 68°; N1-C2-N3-C4 -176°; C2-N3-C4-N5 -163°; C4-N5-C6-C7 -102°; N1-C2-N16-N17 -127°, 0.00
2: H22-N1-C2-N3 179°; N1-C2-N3-C4 -53°; C2-N3-C4-N5 -158°; C4-N5-C6-C7 -109°; N1-C2-N16-N17 -124°, 0.73
3: H22-N1-C2-N3 -59°; N1-C2-N3-C4 167°; C2-N3-C4-N5 159°; C4-N5-C6-C7 -71°; N1-C2-N16-N17 -102°, 0.92
4: H22-N1-C2-N3 -179°; N1-C2-N3-C4 67°; C2-N3-C4-N5 -157°; C4-N5-C6-C7 -107°; N1-C2-N16-N17 -110°, 2.76
5: H22-N1-C2-N3 -47°; N1-C2-N3-C4 -53°; C2-N3-C4-N5 -155°; C4-N5-C6-C7 -107°; N1-C2-N16-N17 48°, 4.90